# Conformers (computed, gas phase, atoms numbered as in the SMILES, hydrogens last, machine-learned potential, ±0.4 kJ/mol)

## COc1[nH]ncc1C[C@@H]1CC[C@H]2CCCCC[C@H]21

| conformer | shape | relative energy (kJ/mol) |
| --- | --- | --- |
| 1 | C1-O2-C3-N4 103°; C6-C7-C8-C9 73°; C7-C8-C9-C10 176° | 0.00 |
| 2 | C1-O2-C3-N4 146°; C6-C7-C8-C9 81°; C7-C8-C9-C10 177° | 0.58 |
| 3 | C1-O2-C3-N4 145°; C6-C7-C8-C9 106°; C7-C8-C9-C10 -65° | 0.66 |
| 4 | C1-O2-C3-N4 146°; C6-C7-C8-C9 104°; C7-C8-C9-C10 -64° | 0.77 |
| 5 | C1-O2-C3-N4 145°; C6-C7-C8-C9 107°; C7-C8-C9-C10 -67° | 2.14 |

## COc1[nH]ncc1NCc1cncnc1Cl

| conformer | shape | relative energy (kJ/mol) |
| --- | --- | --- |
| 1 | C1-O2-C3-N4 122°; C6-C7-N8-C9 119°; C7-N8-C9-C10 -51°; N8-C9-C10-C11 104° | 0.00 |
| 2 | C1-O2-C3-N4 100°; C6-C7-N8-C9 41°; C7-N8-C9-C10 59°; N8-C9-C10-C11 -109° | 8.32 |
| 3 | C1-O2-C3-N4 137°; C6-C7-N8-C9 100°; C7-N8-C9-C10 170°; N8-C9-C10-C11 -7° | 9.60 |
| 4 | C1-O2-C3-N4 -7°; C6-C7-N8-C9 130°; C7-N8-C9-C10 -50°; N8-C9-C10-C11 106° | 9.69 |

## COc1[nH]ncc1SC

| conformer | shape | relative energy (kJ/mol) |
| --- | --- | --- |
| 1 | C1-O2-C3-N4 -168°; C6-C7-S8-C9 -92° | 0.00 |
| 2 | C1-O2-C3-N4 3°; C6-C7-S8-C9 105° | 7.61 |